Vibrations, calculated (isolated molecules, harmonic):

**CC(=O)C/C=C/[C@@H](O)[C@@H]1CO1, C8H12O3**

Vibrational wavenumbers, cm⁻¹: 16, 32, 59, 86, 94, 133, 178, 247, 275, 307, 318, 406, 437, 467, 492, 592, 618, 716, 763, 821, 838, 873, 875, 938, 965, 988, 999, 1023, 1047, 1102, 1122, 1162, 1170, 1184, 1194, 1222, 1260, 1279, 1314, 1331, 1361, 1380, 1398, 1417, 1452, 1456, 1475, 1487, 1531, 1736, 1777, 2979, 3019, 3045, 3066, 3115, 3130, 3140, 3145, 3164, 3197, 3231, 3767
Zero-point energy: 119.2 kcal/mol
Entropy at 298.15 K (vibrations below 60 cm^-1 counted as 60): 461.7 J/(mol K)
Rotational constants (GHz): 2.415, 0.473, 0.437

**CC(=O)C/C=C\[C@@H](O)[C@@H]1CO1, C8H12O3**

Vibrational wavenumbers, cm⁻¹: 26, 37, 68, 95, 124, 141, 192, 239, 273, 331, 379, 461, 484, 491, 527, 552, 619, 668, 730, 820, 837, 866, 900, 951, 982, 997, 999, 1036, 1050, 1095, 1116, 1140, 1164, 1188, 1189, 1246, 1258, 1274, 1301, 1309, 1352, 1384, 1396, 1434, 1460, 1470, 1485, 1491, 1528, 1705, 1772, 3028, 3041, 3064, 3111, 3124, 3128, 3157, 3165, 3172, 3177, 3222, 3756
Zero-point energy: 119.8 kcal/mol
Entropy at 298.15 K (vibrations below 60 cm^-1 counted as 60): 452.7 J/(mol K)
Rotational constants (GHz): 1.944, 0.630, 0.541

**CC(=O)C/C=C\[C@@H](O)[C@H]1CO1, C8H12O3**

Vibrational wavenumbers, cm⁻¹: 35, 66, 97, 124, 150, 155, 207, 237, 269, 323, 393, 417, 479, 494, 584, 617, 654, 711, 766, 797, 836, 871, 910, 918, 967, 989, 995, 1018, 1041, 1081, 1104, 1166, 1170, 1183, 1202, 1227, 1280, 1293, 1308, 1356, 1377, 1399, 1401, 1432, 1467, 1472, 1472, 1485, 1526, 1706, 1762, 2983, 3042, 3048, 3098, 3113, 3124, 3131, 3150, 3167, 3171, 3231, 3684
Zero-point energy: 120.0 kcal/mol
Entropy at 298.15 K (vibrations below 60 cm^-1 counted as 60): 442.2 J/(mol K)
Rotational constants (GHz): 1.957, 0.681, 0.653

**CC(=O)C/C=C/[C@@H](O)C=O, C7H10O3**

Vibrational wavenumbers, cm⁻¹: 17, 32, 75, 94, 96, 116, 239, 256, 282, 326, 400, 434, 464, 486, 505, 618, 759, 782, 830, 862, 872, 962, 992, 1010, 1035, 1100, 1142, 1160, 1189, 1217, 1260, 1288, 1328, 1341, 1378, 1389, 1401, 1431, 1455, 1475, 1486, 1724, 1772, 1776, 2986, 2999, 3023, 3046, 3076, 3116, 3154, 3164, 3166, 3715
Zero-point energy: 100.5 kcal/mol
Entropy at 298.15 K (vibrations below 60 cm^-1 counted as 60): 447.3 J/(mol K)
Rotational constants (GHz): 3.231, 0.498, 0.457

**CC(=O)C/C=C\[C@@H](O)C=O, C7H10O3**

Vibrational wavenumbers, cm⁻¹: 39, 64, 83, 109, 140, 156, 200, 282, 328, 359, 420, 457, 480, 504, 547, 635, 728, 772, 833, 846, 878, 969, 992, 1004, 1025, 1044, 1121, 1152, 1196, 1218, 1255, 1267, 1324, 1358, 1376, 1398, 1417, 1443, 1468, 1473, 1486, 1705, 1762, 1779, 3011, 3020, 3043, 3051, 3093, 3113, 3161, 3167, 3181, 3698
Zero-point energy: 101.0 kcal/mol
Entropy at 298.15 K (vibrations below 60 cm^-1 counted as 60): 435.3 J/(mol K)
Rotational constants (GHz): 2.393, 0.745, 0.637

**CC(=O)C/C=C/C(O)O, C6H10O3**

Vibrational wavenumbers, cm⁻¹: 34, 48, 74, 106, 147, 192, 257, 316, 364, 395, 422, 462, 475, 581, 585, 677, 790, 840, 874, 950, 969, 1003, 1041, 1061, 1116, 1138, 1186, 1217, 1246, 1295, 1317, 1326, 1369, 1399, 1417, 1454, 1471, 1475, 1487, 1734, 1778, 3017, 3041, 3045, 3074, 3115, 3166, 3169, 3183, 3792, 3832
Zero-point energy: 98.0 kcal/mol
Entropy at 298.15 K (vibrations below 60 cm^-1 counted as 60): 425.3 J/(mol K)
Rotational constants (GHz): 3.967, 0.644, 0.612